## Calculated conformers (gas phase, atoms numbered as in the SMILES, hydrogens last, ±0.004 eV)

### CC(=O)OCC(=O)C(=O)Cc1ccc(N)cc1

conformer  shape                                                                                     relative energy (eV)
1          C1-C2-O4-C5 -175°; C2-O4-C5-C6 72°; O4-C5-C6-O7 2°; C5-C6-C8-O9 -21°; C6-C8-C10-C11 -77°  0.000
2          C1-C2-O4-C5 174°; C2-O4-C5-C6 -73°; O4-C5-C6-O7 -2°; C5-C6-C8-O9 21°; C6-C8-C10-C11 76°   0.000
3          C1-C2-O4-C5 -175°; C2-O4-C5-C6 73°; O4-C5-C6-O7 1°; C5-C6-C8-O9 5°; C6-C8-C10-C11 81°     0.008
4          C1-C2-O4-C5 -175°; C2-O4-C5-C6 74°; O4-C5-C6-O7 0°; C5-C6-C8-O9 4°; C6-C8-C10-C11 81°     0.008
5          C1-C2-O4-C5 174°; C2-O4-C5-C6 -72°; O4-C5-C6-O7 -2°; C5-C6-C8-O9 20°; C6-C8-C10-C11 78°   0.010

### CP(C)N1[C@@H](NO)C[C@@H]2CCCC[C@]21C=O

conformer  shape                                                                                                                                      relative energy (eV)
1          C1-P2-N4-C5 29°; N4-C5-N6-O7 73°; C5-N6-O7-H25 -111°; C13-C14-C15-O16 -131°; C8 on C9 equatorial; C15 on C14 axial; N4 on C14 equatorial   0.000
2          C1-P2-N4-C5 27°; N4-C5-N6-O7 74°; C5-N6-O7-H25 -110°; C13-C14-C15-O16 9°; C8 on C9 equatorial; C15 on C14 axial; N4 on C14 equatorial      0.056
3          C1-P2-N4-C5 -124°; N4-C5-N6-O7 -165°; C5-N6-O7-H25 -128°; C13-C14-C15-O16 9°; C8 on C9 equatorial; C15 on C14 axial; N4 on C14 equatorial  0.060
4          C1-P2-N4-C5 121°; N4-C5-N6-O7 53°; C5-N6-O7-H25 -45°; C13-C14-C15-O16 6°; C8 on C9 equatorial; C15 on C14 axial; N4 on C14 equatorial      0.066
5          C1-P2-N4-C5 91°; N4-C5-N6-O7 -162°; C5-N6-O7-H25 -128°; C13-C14-C15-O16 17°; C8 on C9 equatorial; C15 on C14 axial; N4 on C14 equatorial   0.107

### CP(C)N1[C@@H](NO)C[C@H]2CCCC[C@@]21C=O

conformer  shape                                                                                                                                      relative energy (eV)
1          C1-P2-N4-C5 32°; N4-C5-N6-O7 174°; C5-N6-O7-H25 128°; C13-C14-C15-O16 132°; C8 on C9 equatorial; C15 on C14 axial; N4 on C14 equatorial    0.000
2          C1-P2-N4-C5 51°; N4-C5-N6-O7 -170°; C5-N6-O7-H25 -124°; C13-C14-C15-O16 109°; C8 on C9 equatorial; C15 on C14 axial; N4 on C14 equatorial  0.002
3          C1-P2-N4-C5 47°; N4-C5-N6-O7 -59°; C5-N6-O7-H25 -128°; C13-C14-C15-O16 130°; C8 on C9 equatorial; C15 on C14 axial; N4 on C14 equatorial   0.006
4          C1-P2-N4-C5 -142°; N4-C5-N6-O7 52°; C5-N6-O7-H25 -53°; C13-C14-C15-O16 -21°; C8 on C9 equatorial; C15 on C14 axial; N4 on C14 equatorial   0.048

### CS(=O)(=O)[C@@H](Cc1ccc([N+](=O)[O-])cc1)C(=O)O

conformer  shape                                                                                                                           relative energy (eV)
1          C1-S2-C5-C6 -57°; S2-C5-C6-C7 -170°; C5-C6-C7-C8 85°; C9-C10-N11-O12 179°; S2-C5-C16-O17 -76°                                   0.000
2          C1-S2-C5-C6 -79°; S2-C5-C6-C7 55°; C5-C6-C7-C8 78°; C9-C10-N11-O12 179°; S2-C5-C16-O17 -141°; hydrogen bond O18-H···O3 1.83 Å   0.025
3          C1-S2-C5-C6 167°; S2-C5-C6-C7 -168°; C5-C6-C7-C8 75°; C9-C10-N11-O12 1°; S2-C5-C16-O17 79°                                      0.046
4          C1-S2-C5-C6 161°; S2-C5-C6-C7 71°; C5-C6-C7-C8 -94°; C9-C10-N11-O12 -179°; S2-C5-C16-O17 154°; hydrogen bond O18-H···O4 1.78 Å  0.086

### CC(=O)[C@@H](O)CBr

conformer  shape                                                                                  relative energy (eV)
1          C1-C2-C4-O5 -178°; C2-C4-O5-H12 1°; C2-C4-C6-Br7 -54°; hydrogen bond O5-H···O3 1.99 Å  0.000
2          C1-C2-C4-O5 176°; C2-C4-O5-H12 3°; C2-C4-C6-Br7 81°; hydrogen bond O5-H···O3 1.93 Å    0.040
3          C1-C2-C4-O5 0°; C2-C4-O5-H12 81°; C2-C4-C6-Br7 -70°                                    0.056
4          C1-C2-C4-O5 16°; C2-C4-O5-H12 178°; C2-C4-C6-Br7 176°                                  0.062

### C=Cc1cccnc1-c1ccc(C(F)(F)F)cc1

conformer  shape                                                     relative energy (eV)
1          C1-C2-C3-C4 33°; N7-C8-C9-C10 41°; C11-C12-C13-F14 35°    0.000
2          C1-C2-C3-C4 -33°; N7-C8-C9-C10 137°; C11-C12-C13-F14 55°  0.001
3          C1-C2-C3-C4 -141°; N7-C8-C9-C10 46°; C11-C12-C13-F14 32°  0.096